Calculated proton affinities (isolated molecules, 298.15 K, from a machine-learned potential, ±0.6 kcal/mol):

**CC(=O)OC1CCCC(P(C)(C)=O)C1**

ion formed	atom	proton affinity (kcal/mol)
CC(=O)OC1CCCC(P(C)(C)=[OH+])C1	O	223.9
CC(=[OH+])OC1CCCC(P(C)(C)=O)C1	O	202.8

**CC(=O)OC1CCCC(S(C)(=O)=O)C1**

ion formed	atom	proton affinity (kcal/mol)
CC(=O)OC1CCCC(S(C)(=O)=[OH+])C1	O	209.7
CC(=[OH+])OC1CCCC(S(C)(=O)=O)C1	O	208.8
CC(=O)[OH+]C1CCCC(S(C)(=O)=O)C1	O	185.1

**CC(=O)OC1CCCC(S)C1**

ion formed	atom	proton affinity (kcal/mol)
CC(=[OH+])OC1CCCC(S)C1	O	201.2
CC(=O)OC1CCCC([SH2+])C1	S	195.3
CC(=O)[OH+]C1CCCC(S)C1	O	182.9